## Computed conformers (isolated molecules, atoms numbered as in the SMILES, hydrogens last, from a machine-learned potential, ±0.004 eV)

### OO[C@@H]1CCC[C@@H]1C1CC1

conformer,shape,relative energy (eV)
1,H11-O1-O2-C3 -114°; O1-O2-C3-C4 -67°; C6-C7-C8-C9 157°,0.000
2,H11-O1-O2-C3 -96°; O1-O2-C3-C4 -176°; C6-C7-C8-C9 144°,0.009
3,H11-O1-O2-C3 -89°; O1-O2-C3-C4 -164°; C6-C7-C8-C9 37°,0.017
4,H11-O1-O2-C3 118°; O1-O2-C3-C4 -72°; C6-C7-C8-C9 86°,0.020
5,H11-O1-O2-C3 -124°; O1-O2-C3-C4 55°; C6-C7-C8-C9 85°,0.067

### OO[C@@H]1CCC[C@H]1Cc1ccccc1

conformer,shape,relative energy (eV)
1,H15-O1-O2-C3 113°; O1-O2-C3-C4 179°; C6-C7-C8-C9 -65°; C7-C8-C9-C10 104°,0.000
2,H15-O1-O2-C3 103°; O1-O2-C3-C4 66°; C6-C7-C8-C9 -169°; C7-C8-C9-C10 72°,0.009
3,H15-O1-O2-C3 -120°; O1-O2-C3-C4 -175°; C6-C7-C8-C9 -66°; C7-C8-C9-C10 102°,0.015
4,H15-O1-O2-C3 -108°; O1-O2-C3-C4 -67°; C6-C7-C8-C9 178°; C7-C8-C9-C10 70°,0.019
5,H15-O1-O2-C3 111°; O1-O2-C3-C4 -71°; C6-C7-C8-C9 -66°; C7-C8-C9-C10 99°,0.037

### S[C@@H]1CCC[C@@H]1C1CC1

conformer,shape,relative energy (eV)
1,H10-S1-C2-C3 177°; C5-C6-C7-C8 163°,0.000
2,H10-S1-C2-C3 65°; C5-C6-C7-C8 83°,0.031
3,H10-S1-C2-C3 167°; C5-C6-C7-C8 39°,0.058
4,H10-S1-C2-C3 -178°; C5-C6-C7-C8 80°,0.067
5,H10-S1-C2-C3 -174°; C5-C6-C7-C8 50°,0.087